## Bond lengths and angles (computed, isolated molecules, atoms numbered as in the SMILES, hydrogens last)

### CC(=O)[C@@H]1C=C1c1ccncc1

bond: length (Å)
C1-C2: 1.509
C2=O3: 1.214
C2-C4: 1.493
C4-C5: 1.514
C5=C6: 1.294
C6-C7: 1.443
C7:C8: 1.396
C8:C9: 1.386
C9:N10: 1.338
N10:C11: 1.334
C11:C12: 1.390
C6-C4: 1.511
C12:C7: 1.393

angle: value (degrees)
C1-C2-O3: 121.9
C1-C2-C4: 117.9
O3-C2-C4: 120.2
C2-C4-C5: 120.9
C2-C4-C6: 120.0
C5-C4-C6: 50.7
C4-C5-C6: 64.5
C5-C6-C7: 153.1
C5-C6-C4: 64.8
C7-C6-C4: 142.0
C6-C7-C8: 121.6
C6-C7-C12: 120.3
C8-C7-C12: 118.1
C7-C8-C9: 118.6

### CC(=O)CC1=CC1

bond: length (Å)
C1-C2: 1.504
C2=O3: 1.209
C2-C4: 1.525
C4-C5: 1.477
C5=C6: 1.294
C6-C7: 1.508
C7-C5: 1.507

angle: value (degrees)
C1-C2-O3: 122.5
C1-C2-C4: 116.8
O3-C2-C4: 120.7
C2-C4-C5: 113.0
C4-C5-C6: 152.0
C4-C5-C7: 143.4
C6-C5-C7: 64.6
C5-C6-C7: 64.5
C6-C7-C5: 50.8

### CC(=O)CC1=C[C@@H]1CCO

bond: length (Å)
C1-C2: 1.504
C2=O3: 1.212
C2-C4: 1.519
C4-C5: 1.475
C5=C6: 1.297
C6-C7: 1.507
C7-C8: 1.510
C8-C9: 1.520
C9-O10: 1.418
C7-C5: 1.502

angle: value (degrees)
C1-C2-O3: 121.8
C1-C2-C4: 115.4
O3-C2-C4: 122.8
C2-C4-C5: 114.7
C4-C5-C6: 149.5
C4-C5-C7: 145.8
C6-C5-C7: 64.7
C5-C6-C7: 64.3
C6-C7-C8: 122.0
C6-C7-C5: 51.1
C8-C7-C5: 122.1
C7-C8-C9: 112.4
C8-C9-O10: 112.7

### CC(=O)CC1=C[C@@H]1F

bond: length (Å)
C1-C2: 1.502
C2=O3: 1.208
C2-C4: 1.528
C4-C5: 1.478
C5=C6: 1.307
C6-C7: 1.461
C7-F8: 1.397
C7-C5: 1.466

angle: value (degrees)
C1-C2-O3: 122.9
C1-C2-C4: 117.2
O3-C2-C4: 119.9
C2-C4-C5: 113.5
C4-C5-C6: 149.8
C4-C5-C7: 147.0
C6-C5-C7: 63.3
C5-C6-C7: 63.7
C6-C7-F8: 118.2
C6-C7-C5: 53.0
F8-C7-C5: 118.3